Acidities of COC(=O)C1SCC(C)(S)C1(N)C=O (computed, isolated molecules, 298.15 K, from a machine-learned potential, ±0.6 kcal/mol)

ion formed	atom	deprotonation enthalpy (kcal/mol)
COC(=O)C1SCC(C)([S-])C1(N)C=O	S	332.9
COC(=O)[C-]1SCC(C)(S)C1(N)C=O	C	346.5
COC(=O)C1SCC(C)(S)C1([NH-])C=O	N	364.2